Proton affinities of C#CCC=NCC (computed, isolated molecules, 298.15 K, from a machine-learned potential, ±0.019 eV)

ion formed: atom | proton affinity (eV)
- C#CCC=[NH+]CC: N | 9.815